Conformers (calculated, isolated molecules, atoms numbered as in the SMILES, hydrogens last, machine-learned potential, ±0.4 kJ/mol)

CS(=O)(=O)[C@@]12CC[C@@H](C#N)C[C@@]13CC[C@@H]3CSC2

| conformer | shape | energy above the lowest (kJ/mol) |
| --- | --- | --- |
| 1 | C1-S2-C5-C6 65° | 0.0 |
| 2 | C1-S2-C5-C6 -59° | 2.2 |
| 3 | C1-S2-C5-C6 -45°; S2 on C5 equatorial; C18 on C5 axial; C9 on C8 axial; C13 on C12 axial; C15 on C12 equatorial; S2 on C5 axial; C6 on C5 equatorial; C11 on C12 axial; C13 on C12 equatorial; C14 on C15 equatorial | 6.4 |
| 4 | C1-S2-C5-C6 175° | 10.4 |

CS(=O)(=O)[C@@]12CC[C@@H](C#N)C[C@]13CC[C@@H]3CSC2

| conformer | shape | energy above the lowest (kJ/mol) |
| --- | --- | --- |
| 1 | C1-S2-C5-C6 117° | 0.0 |
| 2 | C1-S2-C5-C6 156° | 9.9 |
| 3 | C1-S2-C5-C6 -99° | 13.9 |
| 4 | C1-S2-C5-C6 -7° | 31.9 |

CS(=O)(=O)[C@@]12CC[C@@H](C#N)C[C@]13CC[C@H]3CSC2

| conformer | shape | energy above the lowest (kJ/mol) |
| --- | --- | --- |
| 1 | C1-S2-C5-C6 86° | 0.0 |
| 2 | C1-S2-C5-C6 -163° | 7.0 |
| 3 | C1-S2-C5-C6 -31° | 13.8 |

CS(=O)(=O)[C@@]12CC[C@H](C#N)C[C@@]13CC[C@@H]3CSC2

| conformer | shape | energy above the lowest (kJ/mol) |
| --- | --- | --- |
| 1 | C1-S2-C5-C6 64° | 0.0 |
| 2 | C1-S2-C5-C6 177°; S2 on C5 equatorial; C18 on C5 axial; C9 on C8 equatorial; C13 on C12 axial; C15 on C12 equatorial; S2 on C5 axial; C6 on C5 equatorial; C11 on C12 axial; C13 on C12 equatorial; C14 on C15 equatorial | 3.2 |
| 3 | C1-S2-C5-C6 61° | 5.6 |
| 4 | C1-S2-C5-C6 71°; S2 on C5 equatorial; C18 on C5 axial; C9 on C8 equatorial; C13 on C12 axial; C15 on C12 equatorial; S2 on C5 axial; C6 on C5 equatorial; C11 on C12 axial; C13 on C12 equatorial; C14 on C15 equatorial | 7.6 |
| 5 | C1-S2-C5-C6 -60° | 8.2 |

CS(=O)(=O)[C@@]12CC[C@@H]1CCCCS2

| conformer | shape | energy above the lowest (kJ/mol) |
| --- | --- | --- |
| 1 | C1-S2-C5-C6 74° | 0.0 |
| 2 | C1-S2-C5-C6 69° | 5.8 |
| 3 | C1-S2-C5-C6 -51° | 17.4 |
| 4 | C1-S2-C5-C6 -179° | 18.8 |
| 5 | C1-S2-C5-C6 175° | 23.9 |

CS(=O)(=O)[C@@]12CC[C@H]1CCCCS2

| conformer | shape | energy above the lowest (kJ/mol) |
| --- | --- | --- |
| 1 | C1-S2-C5-C6 71° | 0.0 |
| 2 | C1-S2-C5-C6 75° | 4.0 |
| 3 | C1-S2-C5-C6 -178° | 16.5 |
| 4 | C1-S2-C5-C6 -47° | 20.1 |